Geometry and vibrations of O=S(=O)(Nc1nncc2ccccc12)[C@]12CCC[C@@H]1CNCN2, C15H19N5O2S (calculated, isolated molecules, Å, at the energy minimum)

42
O=S(=O)(Nc1nncc2ccccc12)[C@]12CCC[C@@H]1CNCN2 C15H19N5O2S
C 1.7612 0.9528 2.5273
H -2.7750 -4.2610 -2.4663
C -0.7152 -0.1756 -1.7114
H -0.8931 1.9578 0.8524
H -0.3234 0.8841 3.1302
C -2.7423 -0.4297 -2.9582
C 1.6044 0.6928 1.0243
N 1.1899 1.8952 0.3774
H -3.4776 1.5253 -3.5636
S 0.4136 -0.6916 0.6711
H 1.7469 -1.1075 3.2169
H 2.9506 -0.0953 4.0095
N -1.7712 1.7303 -2.4944
C -1.7358 -2.4508 -2.0481
C 0.5225 1.5700 3.1526
O 0.9801 -1.9683 1.0009
H 3.6170 1.0050 0.4766
N -0.7410 1.1233 -1.8410
H -4.5549 -3.1693 -3.7912
H 0.7100 1.8379 4.1922
H -4.5595 -0.7140 -4.0856
C -3.7728 -1.2039 -3.5284
H 2.9862 -0.4760 -0.2309
H 3.4728 -1.7083 1.7450
H 0.6956 -1.6117 -1.3173
H -0.9811 -2.9374 -1.4463
H 1.0076 1.7634 -0.6127
C 3.4534 -0.6384 1.9306
C 2.4517 -0.2922 3.0621
N 0.3975 -0.6960 -1.0119
C -1.7137 -1.0531 -2.2334
H 0.8934 3.4730 2.5537
C 0.0112 2.5481 0.9993
C 2.9874 0.1369 0.6685
H -0.1165 3.5014 0.4923
C -3.7679 -2.5673 -3.3600
N 0.1610 2.7861 2.4167
O -0.9033 -0.3537 1.1190
C -2.6987 0.9876 -3.0372
H 2.5175 1.7489 2.5267
H 4.4610 -0.3286 2.2029
C -2.7498 -3.1904 -2.6101

Frequencies (harmonic, cm-1): 10, 36, 50, 75, 125, 132, 150, 162, 169, 194, 226, 246, 267, 281, 292, 322, 339, 370, 379, 414, 423, 453, 462, 468, 474, 519, 521, 535, 547, 579, 588, 633, 644, 656, 663, 689, 766, 770, 774, 797, 815, 818, 829, 855, 869, 885, 906, 921, 930, 940, 942, 973, 983, 987, 1011, 1024, 1027, 1042, 1055, 1093, 1115, 1115, 1142, 1159, 1166, 1176, 1186, 1194, 1207, 1221, 1237, 1247, 1258, 1275, 1291, 1292, 1314, 1319, 1336, 1345, 1348, 1358, 1374, 1383, 1398, 1402, 1410, 1425, 1464, 1470, 1489, 1494, 1499, 1504, 1511, 1520, 1523, 1531, 1600, 1626, 1668, 2984, 3061, 3065, 3067, 3069, 3077, 3112, 3115, 3117, 3122, 3138, 3174, 3186, 3191, 3202, 3212, 3491, 3504, 3574
Zero-point energy: 216.1 kcal/mol
Entropy at 298.15 K (vibrations below 60 cm^-1 counted as 60): 578.0 J/(mol K)
Rotational constants (GHz): 0.544, 0.171, 0.147